**Deprotonation enthalpies, calculated (isolated molecules, 298.15 K, machine-learned potential, ±0.5 kcal/mol)**

**NC(=O)CSCS**

ion formed: atom, deprotonation enthalpy (kcal/mol)
NC(=O)CSC[S-]: S, 332.7
NC(=O)[CH-]SCS: C, 356.8

**CC(O)CCC1CC1**

CC([O-])CCC1CC1: O, 372.1

**COP(=O)(O)OCC(N)=O**

COP(=O)([O-])OCC(N)=O: O, 318.6

**C#CC(N)C(=O)OCC(F)(F)F**

C#C[C-](N)C(=O)OCC(F)(F)F: C, 344.2
[C-]#CC(N)C(=O)OCC(F)(F)F: C, 365.9
C#CC([NH-])C(=O)OCC(F)(F)F: N, 373.7